Enthalpies of isomers, computed (isolated molecules, 298.15 K, ±0.03 eV)

C6H5F3N2O2:

| isomer | relative enthalpy (eV) |
| --- | --- |
| FC(F)(F)Oc1cc([C@@H]2CO2)[nH]n1 | 2.217 |
| COC(=O)c1cc(C(F)(F)F)n[nH]1 | 0.609 |
| COC(=O)c1c[nH]c(C(F)(F)F)n1 | 0.234 |
| CC(=O)Nc1nc(C(F)(F)F)co1 | 0.267 |
| COC(=O)c1nc(C(F)(F)F)c[nH]1 | 0.090 |
| CC(=O)Oc1nc(C(F)(F)F)c[nH]1 | 0.000 |
| CC(=O)Nc1cc(C(F)(F)F)no1 | 1.371 |
| COC(=O)c1cc(C(F)(F)F)[nH]n1 | 0.771 |
| CC(=O)Oc1cc(C(F)(F)F)[nH]n1 | 0.727 |
| CC(=O)Oc1cc(C(F)(F)F)n[nH]1 | 0.691 |
| CC(=O)Oc1c[nH]c(C(F)(F)F)n1 | 0.176 |
| CC(=O)Nc1coc(C(F)(F)F)n1 | 0.399 |

C17H13N:

| isomer | relative enthalpy (eV) |
| --- | --- |
| C(=N\c1cccc2ccccc12)/c1ccccc1 | 0.275 |
| C(=C\c1ccc2ccccc2c1)/c1cccnc1 | 0.452 |
| C(=N\c1ccccc1)/c1ccc2ccccc2c1 | 0.259 |
| c1ccc(-c2ccc(-c3ccccc3)nc2)cc1 | 0.073 |
| Cc1ccc(C=C=Cc2ccc(C#N)cc2)cc1 | 1.684 |
| c1ccc(-c2cncc(-c3ccccc3)c2)cc1 | 0.144 |
| C=C(/C=C/c1ccc(C#N)cc1)c1ccccc1 | 1.230 |
| CC#C[C@@H](c1ccccc1)c1ccc(C#N)cc1 | 2.010 |
| c1ccc(-c2ccnc(-c3ccccc3)c2)cc1 | 0.055 |
| C#Cc1c[nH]c2cc(Cc3ccccc3)ccc12 | 1.643 |
| c1ccc(-c2cccc(-c3ccccc3)n2)cc1 | 0.000 |
| N#Cc1ccc([C@@H]2C=C(c3ccccc3)C2)cc1 | 1.639 |